Computed bond dissociation enthalpies of CCCCc1cccs1 (isolated molecules, 298.15 K, ±0.5 kcal/mol):

| bond | radicals formed | bond dissociation enthalpy (kcal/mol) |
| --- | --- | --- |
| C-H | CCCCc1cc[c]s1 + [H] | 117.5 |
| C-H | CCCCc1[c]ccs1 + [H] | 115.3 |
| C-H | CCCCc1c[c]cs1 + [H] | 115.2 |
| C-C | [CH2]CCC + [c]1cccs1 | 108.1 |
| C-H | [CH2]CCCc1cccs1 + [H] | 101.4 |
| C-H | CC[CH]Cc1cccs1 + [H] | 99.3 |
| C-H | C[CH]CCc1cccs1 + [H] | 98.8 |
| C-C | [CH3] + [CH2]CCc1cccs1 | 89.6 |
| C-C | [CH2]C + [CH2]Cc1cccs1 | 89.3 |
| C-H | CCC[CH]c1cccs1 + [H] | 85.1 |
| C-C | [CH2]CC + [CH2]c1cccs1 | 74.9 |